Isomers, computed (gas phase, 298.15 K, ±1.1 kJ/mol)

C11H9ClO:

isomer	enthalpy above the lowest of these (kJ/mol)
Clc1ccc(C2=C[C@H]2[C@@H]2CO2)cc1	0.0
Clc1ccc(C2=C[C@H]2[C@H]2CO2)cc1	0.5

C9H9FN4O4:

isomer	enthalpy above the lowest of these (kJ/mol)
NC(=O)[C@H]1C[C@H](F)c2nncnc2O[C@H]1C(=O)O	0.0
NC(=O)[C@H]1C[C@H](F)c2nncnc2O[C@@H]1C(=O)O	10.2
NC(=O)[C@H]1C[C@@H](F)c2nncnc2O[C@@H]1C(=O)O	14.7
NC(=O)[C@H]1C[C@@H](F)c2nncnc2O[C@H]1C(=O)O	18.3